**Isomers, calculated (gas phase, 298.15 K)**

C6H8O4S (±0.9 kJ/mol):

isomer: ΔH relative to the lowest isomer listed (kJ/mol)
CS(=O)(=O)[C@H]1[C@H]2[C@@H](C(=O)O)[C@H]21: 14.8
CS(=O)(=O)[C@@H]1[C@H]2[C@H](C(=O)O)[C@H]21: 0.0

C10H16N2O2 (±1 kJ/mol):

CC[C@H](O)[C@@H](C)c1ncc(C)c(O)n1: 0.0
CC[C@H](O)[C@H](C)c1ncc(C)c(O)n1: 0.0

C6H12N4OSi (±0.9 kJ/mol):

C[Si](C)(C)n1cnnc1/C=N\O: 4.1
C[Si](C)(C)n1cnnc1/C=N/O: 0.0

C8H12OS (±0.8 kJ/mol):

C=CC/C=C\OCC(=C)S: 1.9
C=CC/C=C/OCC(=C)S: 0.0

C6H12O3Si (±1.9 kJ/mol):

O=C(C[SiH3])C[C@H](O)[C@H]1CO1: 362.4
COCCC(=O)C(=O)C[SiH3]: 318.1
O=C(/C=C/CCO)OC[SiH3]: 306.6
CC(=O)CC(=O)C[C@H](O)[SiH3]: 275.0
CC(=O)[C@H](O)CC(=O)C[SiH3]: 238.1
C[Si](C)(C)O/C=C/C(=O)O: 0.0

C10H10FN (±0.9 kJ/mol):

C=C(F)/C=C\c1ccc(N)cc1: 22.4
C=C(F)/C=C/c1ccc(N)cc1: 0.0

C18H24BrN (±1.3 kJ/mol):

C=Cc1cc(Br)cc(C[C@H]2C[C@@H]3CCCNC[C@H]3C2)c1: 8.4
C=Cc1cc(Br)cc(C[C@H]2C[C@@H]3CCCNC[C@@H]3C2)c1: 5.5
C=Cc1cc(Br)cc(C[C@H]2C[C@H]3CCCNC[C@@H]3C2)c1: 5.5
C=Cc1cc(Br)cc(C[C@@H]2C[C@@H]3CCCNC[C@@H]3C2)c1: 0.0

C9H15FN6O2 (±1.2 kJ/mol):

CCO[C@H]1C[C@H](NC(=O)n2ncnn2)[C@@H](F)CN1: 15.8
CCO[C@H]1C[C@@H](NC(=O)n2ncnn2)[C@H](F)CN1: 12.9
CCO[C@H]1C[C@@H](NC(=O)n2ncnn2)[C@@H](F)CN1: 6.6
CCO[C@H]1C[C@H](NC(=O)n2ncnn2)[C@H](F)CN1: 0.0